## Enthalpies of isomers (computed, gas phase, 298.15 K)

### C11H16F3NO3S (±3 kJ/mol)

{"isomer": "O=C(O)CC[C@@]12CNCS[C@@H]1C[C@@]2(CO)C(F)(F)F", "relative_enthalpy_kj_per_mol": 8}
{"isomer": "COC(=O)[C@@H]1CC[C@@H](C(F)(F)F)S[C@@H]2NCOC[C@H]21", "relative_enthalpy_kj_per_mol": 0}

### C14H19ClFN5OS (±1.4 kJ/mol)

{"isomer": "CN(C)[C@@]1(Cl)N[C@@]1(F)C#Cc1cnsc1/C(N)=N\\OC(C)(C)C", "relative_enthalpy_kj_per_mol": 26}
{"isomer": "CN(C)[C@@]1(Cl)N[C@]1(F)C#Cc1cnsc1/C(N)=N\\OC(C)(C)C", "relative_enthalpy_kj_per_mol": 21}
{"isomer": "CN(C)[C@@]1(Cl)N[C@]1(F)C#Cc1cnsc1/C(N)=N/OC(C)(C)C", "relative_enthalpy_kj_per_mol": 4}
{"isomer": "CN(C)[C@@]1(Cl)N[C@@]1(F)C#Cc1cnsc1/C(N)=N/OC(C)(C)C", "relative_enthalpy_kj_per_mol": 0}

### C9H12O2 (±0.9 kJ/mol)

{"isomer": "C#C[C@@H]1C[C@H](O)CC[C@@H]1C=O", "relative_enthalpy_kj_per_mol": 3}
{"isomer": "C#C[C@@H]1C[C@@H](O)CC[C@@H]1C=O", "relative_enthalpy_kj_per_mol": 1}
{"isomer": "C#C[C@@H]1C[C@H](O)CC[C@H]1C=O", "relative_enthalpy_kj_per_mol": 0}
{"isomer": "C#C[C@@H]1C[C@@H](O)CC[C@H]1C=O", "relative_enthalpy_kj_per_mol": 0}

### C7H12Si2 (±1.7 kJ/mol)

{"isomer": "[SiH3][SiH2]Cc1ccccc1", "relative_enthalpy_kj_per_mol": 4}
{"isomer": "[SiH3]C([SiH3])c1ccccc1", "relative_enthalpy_kj_per_mol": 0}

### C18H25NOS (±1.3 kJ/mol)

{"isomer": "OC[C@@H]1CCN[C@@]23S[C@@H](Cc4ccccc4)C[C@H]2C[C@@H]3C1", "relative_enthalpy_kj_per_mol": 149}
{"isomer": "OC[C@@H]1CCN[C@@]23S[C@@H](Cc4ccccc4)C[C@H]2C[C@H]3C1", "relative_enthalpy_kj_per_mol": 71}
{"isomer": "OC[C@@H]1CCN[C@@]23S[C@H](Cc4ccccc4)C[C@@H]2C[C@@H]3C1", "relative_enthalpy_kj_per_mol": 14}
{"isomer": "OC[C@@H]1CCN[C@@]23S[C@@H](Cc4ccccc4)C[C@@H]2C[C@@H]3C1", "relative_enthalpy_kj_per_mol": 0}

### C12H7N3O2 (±3 kJ/mol)

{"isomer": "C#CO/N=C(/C=O)c1cccc2nnccc12", "relative_enthalpy_kj_per_mol": 564}
{"isomer": "C#Cc1nccc(-c2ccc([N+](=O)[O-])cc2)n1", "relative_enthalpy_kj_per_mol": 455}
{"isomer": "N#Cc1ccc(-c2ncccc2[N+](=O)[O-])cc1", "relative_enthalpy_kj_per_mol": 323}
{"isomer": "N#Cc1ccc(-c2ccnc(C(=O)O)n2)cc1", "relative_enthalpy_kj_per_mol": 0}